Conformers (calculated, isolated molecules, atoms numbered as in the SMILES, hydrogens last, machine-learned potential, ±0.4 kJ/mol)

**CC(=O)C/C=C\CB(O)O**

conformer	shape	energy above the lowest (kJ/mol)
1	C1-C2-C4-C5 102°; C2-C4-C5-C6 100°; C5-C6-C7-B8 -103°; C6-C7-B8-O9 67°; C7-B8-O9-H20 -1°; hydrogen bond O9-H···O3 1.84 Å	0.0
2	C1-C2-C4-C5 101°; C2-C4-C5-C6 98°; C5-C6-C7-B8 -105°; C6-C7-B8-O9 69°; C7-B8-O9-H20 -1°; hydrogen bond O9-H···O3 1.86 Å	12.8
3	C1-C2-C4-C5 75°; C2-C4-C5-C6 85°; C5-C6-C7-B8 84°; C6-C7-B8-O9 -14°; C7-B8-O9-H20 3°	16.0

**CC(=O)C/C=C\CC=O**

conformer	shape	energy above the lowest (kJ/mol)
1	C1-C2-C4-C5 62°; C2-C4-C5-C6 64°; C5-C6-C7-C8 -96°; C6-C7-C8-O9 -1°	0.0
2	C1-C2-C4-C5 166°; C2-C4-C5-C6 -103°; C5-C6-C7-C8 68°; C6-C7-C8-O9 -112°	0.4
3	C1-C2-C4-C5 -82°; C2-C4-C5-C6 -81°; C5-C6-C7-C8 106°; C6-C7-C8-O9 112°	2.0
4	C1-C2-C4-C5 76°; C2-C4-C5-C6 74°; C5-C6-C7-C8 143°; C6-C7-C8-O9 2°	3.0

**CC(=O)C/C=C/CCCl**

conformer	shape	energy above the lowest (kJ/mol)
1	C1-C2-C4-C5 -169°; C2-C4-C5-C6 125°; C5-C6-C7-C8 114°; C6-C7-C8-Cl9 64°	0.0
2	C1-C2-C4-C5 -88°; C2-C4-C5-C6 113°; C5-C6-C7-C8 116°; C6-C7-C8-Cl9 63°	0.2
3	C1-C2-C4-C5 -174°; C2-C4-C5-C6 124°; C5-C6-C7-C8 111°; C6-C7-C8-Cl9 177°	0.6
4	C1-C2-C4-C5 165°; C2-C4-C5-C6 -126°; C5-C6-C7-C8 118°; C6-C7-C8-Cl9 65°	0.6
5	C1-C2-C4-C5 87°; C2-C4-C5-C6 -115°; C5-C6-C7-C8 116°; C6-C7-C8-Cl9 64°	0.7

**CC(=O)C/C=C/COC(F)(F)F**

conformer	shape	energy above the lowest (kJ/mol)
1	C1-C2-C4-C5 174°; C2-C4-C5-C6 -124°; C5-C6-C7-O8 122°; C6-C7-O8-C9 175°; C7-O8-C9-F10 59°	0.0
2	C1-C2-C4-C5 -165°; C2-C4-C5-C6 134°; C5-C6-C7-O8 123°; C6-C7-O8-C9 172°; C7-O8-C9-F10 178°	0.8
3	C1-C2-C4-C5 85°; C2-C4-C5-C6 -117°; C5-C6-C7-O8 -123°; C6-C7-O8-C9 -175°; C7-O8-C9-F10 -60°	1.4
4	C1-C2-C4-C5 92°; C2-C4-C5-C6 -114°; C5-C6-C7-O8 123°; C6-C7-O8-C9 176°; C7-O8-C9-F10 179°	2.0

**CC(=O)C/C=C\COC(F)(F)F**

conformer	shape	energy above the lowest (kJ/mol)
1	C1-C2-C4-C5 86°; C2-C4-C5-C6 77°; C5-C6-C7-O8 137°; C6-C7-O8-C9 172°; C7-O8-C9-F10 -62°	0.0
2	C1-C2-C4-C5 85°; C2-C4-C5-C6 -105°; C5-C6-C7-O8 107°; C6-C7-O8-C9 -176°; C7-O8-C9-F10 -178°	0.2
3	C1-C2-C4-C5 84°; C2-C4-C5-C6 79°; C5-C6-C7-O8 127°; C6-C7-O8-C9 -98°; C7-O8-C9-F10 176°	1.4
4	C1-C2-C4-C5 -179°; C2-C4-C5-C6 116°; C5-C6-C7-O8 117°; C6-C7-O8-C9 180°; C7-O8-C9-F10 61°	2.4
5	C1-C2-C4-C5 176°; C2-C4-C5-C6 123°; C5-C6-C7-O8 112°; C6-C7-O8-C9 170°; C7-O8-C9-F10 57°	2.5

**CC(=O)C/C=C/CS**

conformer	shape	energy above the lowest (kJ/mol)
1	C1-C2-C4-C5 -169°; C2-C4-C5-C6 124°; C5-C6-C7-S8 115°; C6-C7-S8-H18 -57°	0.0
2	C1-C2-C4-C5 -86°; C2-C4-C5-C6 113°; C5-C6-C7-S8 117°; C6-C7-S8-H18 -59°	0.3
3	C1-C2-C4-C5 88°; C2-C4-C5-C6 -116°; C5-C6-C7-S8 117°; C6-C7-S8-H18 -57°	1.1
4	C1-C2-C4-C5 -78°; C2-C4-C5-C6 113°; C5-C6-C7-S8 115°; C6-C7-S8-H18 68°	4.3
5	C1-C2-C4-C5 176°; C2-C4-C5-C6 -124°; C5-C6-C7-S8 1°; C6-C7-S8-H18 -63°	5.3